Interaction energies, calculated (isolated molecules, molecules kept rigid in the shapes that they have in contact, zero with the same shapes far apart, ±0.004 eV)

**CSCCC=O and F, O···H**

distance (Å): interaction energy (eV)
- 1.28: -0.079
- 1.48: -0.404
- 1.68: -0.470
- 1.88: -0.437
- 2.08: -0.373
- 2.38: -0.276
- 2.68: -0.198
- 3.18: -0.113
- 3.68: -0.067
- 4.68: -0.026
- 5.68: -0.011
- 7.68: -0.003

**N=C(CN)CO and CF, C···C**

- 2.95: -0.121
- 3.15: -0.225
- 3.35: -0.249
- 3.55: -0.236
- 3.75: -0.210
- 4.05: -0.167
- 4.35: -0.130
- 4.85: -0.087
- 5.35: -0.059
- 6.35: -0.031
- 7.35: -0.018
- 9.35: -0.008

**[SiH3]C1=NCCO1 and C#C, N···H**

- 1.85: -0.082
- 2.05: -0.162
- 2.25: -0.181
- 2.45: -0.171
- 2.65: -0.151
- 2.95: -0.117
- 3.25: -0.088
- 3.75: -0.055
- 4.25: -0.035
- 5.25: -0.016
- 6.25: -0.008
- 8.25: -0.003

**C#C/C=C/S and CC, S···C**

- 3.78: -0.038
- 3.98: -0.076
- 4.18: -0.084
- 4.38: -0.079
- 4.58: -0.070
- 4.88: -0.053
- 5.18: -0.039
- 5.68: -0.023
- 6.18: -0.014
- 7.18: -0.005
- 8.18: -0.003
- 10.18: -0.001

**[H][H] and CC(C)C, H···C**

- 2.79: -0.006
- 2.99: -0.019
- 3.19: -0.021
- 3.39: -0.020
- 3.59: -0.017
- 3.89: -0.012
- 4.19: -0.009
- 4.69: -0.005
- 5.19: -0.003
- 6.19: -0.001
- 7.19: 0.000
- 9.19: 0.000

**BrC1C=C1 and CCO, Br···H**

- 2.19: -0.162
- 2.39: -0.236
- 2.59: -0.253
- 2.79: -0.243
- 2.99: -0.221
- 3.29: -0.180
- 3.59: -0.141
- 4.09: -0.091
- 4.59: -0.058
- 5.59: -0.024
- 6.59: -0.011
- 8.59: -0.004